Vibrations, calculated (gas phase, harmonic)

CP(C)[C@H]1O[C@H]1NC[C@@H]1C[C@H]2O[C@@H](S)NCC[C@H]2CS1, C13H25N2O2PS2:

Vibrational wavenumbers, cm⁻¹: 17, 22, 30, 45, 63, 65, 110, 125, 137, 152, 171, 175, 191, 193, 212, 218, 238, 243, 275, 281, 286, 303, 328, 344, 351, 360, 382, 438, 467, 503, 542, 560, 591, 635, 657, 675, 689, 706, 724, 733, 772, 784, 794, 804, 829, 838, 867, 877, 896, 907, 910, 922, 935, 943, 946, 969, 994, 1005, 1037, 1042, 1055, 1069, 1088, 1110, 1126, 1137, 1152, 1164, 1194, 1197, 1210, 1228, 1240, 1262, 1273, 1277, 1289, 1300, 1305, 1316, 1325, 1330, 1336, 1344, 1357, 1368, 1375, 1388, 1398, 1406, 1414, 1418, 1434, 1466, 1467, 1468, 1474, 1477, 1482, 1494, 1509, 1514, 1523, 1544, 2713, 2976, 3000, 3020, 3026, 3029, 3029, 3035, 3037, 3050, 3053, 3055, 3063, 3063, 3069, 3083, 3104, 3106, 3114, 3117, 3128, 3134, 3145, 3504, 3568
Zero-point energy: 998 kJ/mol
Entropy at 298.15 K (vibrations below 60 cm^-1 counted as 60): 651.6 J/(mol K)
Rotational constants (GHz): 0.621, 0.098, 0.092

CP(C)[C@H]1O[C@H]1NC[C@@H]1C[C@H]2O[C@@H](S)NCC[C@@H]2CS1, C13H25N2O2PS2:

Vibrational wavenumbers, cm⁻¹: 10, 24, 28, 39, 54, 82, 105, 124, 145, 146, 167, 188, 191, 193, 206, 224, 245, 251, 270, 283, 294, 327, 340, 346, 357, 361, 395, 419, 486, 510, 523, 535, 542, 581, 641, 684, 697, 716, 733, 744, 759, 774, 784, 794, 826, 833, 855, 874, 893, 906, 910, 938, 949, 956, 968, 982, 1023, 1032, 1046, 1052, 1062, 1085, 1107, 1110, 1127, 1136, 1147, 1157, 1173, 1200, 1201, 1221, 1248, 1261, 1279, 1289, 1302, 1314, 1317, 1327, 1328, 1330, 1340, 1341, 1348, 1355, 1380, 1382, 1385, 1409, 1417, 1430, 1433, 1466, 1468, 1472, 1476, 1477, 1481, 1486, 1492, 1506, 1506, 1536, 2704, 2950, 3000, 3012, 3016, 3025, 3029, 3032, 3038, 3039, 3042, 3052, 3054, 3063, 3072, 3089, 3092, 3095, 3113, 3118, 3126, 3133, 3151, 3498, 3563
Zero-point energy: 998 kJ/mol
Entropy at 298.15 K (vibrations below 60 cm^-1 counted as 60): 648.3 J/(mol K)
Rotational constants (GHz): 0.326, 0.156, 0.138

CP(C)[C@H]1O[C@@H]1NC[C@H]1C[C@H]2O[C@H](S)NCC[C@@H]2CS1, C13H25N2O2PS2:

Vibrational wavenumbers, cm⁻¹: 18, 22, 29, 56, 64, 74, 96, 107, 133, 152, 166, 180, 188, 206, 233, 245, 263, 267, 275, 294, 314, 326, 330, 338, 360, 373, 391, 422, 441, 484, 510, 544, 597, 622, 664, 682, 694, 709, 717, 728, 734, 796, 801, 808, 821, 828, 852, 883, 892, 904, 912, 917, 930, 934, 966, 980, 994, 1027, 1049, 1065, 1068, 1084, 1091, 1108, 1128, 1132, 1160, 1163, 1178, 1190, 1208, 1235, 1244, 1264, 1270, 1273, 1279, 1284, 1306, 1311, 1313, 1323, 1327, 1345, 1346, 1361, 1380, 1388, 1393, 1402, 1409, 1423, 1440, 1468, 1472, 1474, 1481, 1483, 1484, 1498, 1503, 1508, 1520, 1528, 2717, 3005, 3006, 3015, 3027, 3030, 3030, 3043, 3046, 3054, 3056, 3059, 3062, 3072, 3091, 3098, 3101, 3115, 3117, 3119, 3126, 3129, 3161, 3511, 3532
Zero-point energy: 999 kJ/mol
Entropy at 298.15 K (vibrations below 60 cm^-1 counted as 60): 649.7 J/(mol K)
Rotational constants (GHz): 0.547, 0.095, 0.093